Computed positions (bohr), relaxed molecules. Atoms in the order of the SMILES, hydrogens last

21
C7H10O3S
C -0.159 -6.841 3.026
C -1.244 -4.736 2.156
C -0.024 -3.079 0.323
O 2.244 -3.795 -0.463
C -1.161 -0.912 -0.513
C 0.115 0.724 -2.260
O 2.265 0.273 -3.092
C -1.167 3.139 -3.031
S -1.348 5.468 -0.487
C 1.883 5.253 0.535
O -2.921 4.384 1.556
H -1.108 -8.024 4.391
H 1.695 -7.401 2.382
H -3.097 -4.150 2.787
H 2.818 -2.470 -1.654
H -2.982 -0.374 0.223
H -3.137 2.836 -3.547
H -0.143 4.015 -4.585
H 2.221 3.382 1.317
H 3.133 5.622 -1.056
H 2.121 6.684 1.987

Bonds of each atom but hydrogen, with their lengths:
C1: C2 2.523, H12 2.040, H13 2.041
C2: C1 2.523, C3 2.756, H14 2.043
C3: C2 2.756, O4 2.505, C5 2.586
O4: C3 2.505, H15 1.872
C5: C3 2.586, C6 2.712, H16 2.036
C6: C5 2.712, O7 2.349, C8 2.841
O7: C6 2.349
C8: C6 2.841, S9 3.454, H17 2.059, H18 2.057
S9: C8 3.454, C10 3.396, O11 2.797
C10: S9 3.396, H19 2.056, H20 2.057, H21 2.052
O11: S9 2.797

Double bonds: C1=C2, C3=C5, C6=O7, S9=O11

SMILES: C=C/C(O)=C/C(=O)C[S@](C)=O


33
C11H17NO3Si
C 0.607 -4.078 -3.042
Si -0.202 -4.219 0.384
C -3.462 -2.972 0.842
C 0.153 -7.516 1.552
N 1.777 -2.366 2.244
C 1.557 0.276 2.396
O 2.321 1.509 0.071
C 0.717 3.214 -1.027
C 0.898 3.425 -3.649
C -0.637 5.113 -4.936
C -2.373 6.597 -3.629
C -2.527 6.394 -1.020
C -0.979 4.724 0.303
C 3.353 1.300 4.395
O 5.231 0.244 5.101
O 2.625 3.587 5.223
H 0.425 -2.150 -3.752
H -0.648 -5.285 -4.149
H 2.544 -4.697 -3.381
H -4.827 -4.174 -0.130
H -3.662 -1.071 0.062
H -3.981 -2.913 2.836
H -0.968 -8.823 0.418
H -0.446 -7.683 3.515
H 2.119 -8.130 1.435
H 3.560 -2.942 2.609
H -0.379 0.834 2.812
H 2.252 2.252 -4.633
H -0.483 5.263 -6.966
H -3.575 7.907 -4.634
H -3.842 7.561 0.021
H -1.059 4.664 2.341
H 3.916 4.160 6.381

Bonds of each atom but hydrogen, with their lengths:
C1: Si2 3.523, H17 2.063, H18 2.063, H19 2.062
Si2: C1 3.523, C3 3.520, C4 3.516, N5 3.288
C3: Si2 3.520, H20 2.062, H21 2.065, H22 2.061
C4: Si2 3.516, H23 2.062, H24 2.059, H25 2.063
N5: Si2 3.288, C6 2.655, H26 1.909
C6: N5 2.655, O7 2.740, C14 2.876, H27 2.057
O7: C6 2.740, C8 2.586
C8: O7 2.586, C9 2.637, C13 2.632
C9: C8 2.637, C10 2.620, H28 2.044
C10: C9 2.620, C11 2.631, H29 2.041
C11: C10 2.631, C12 2.621, H30 2.042
C12: C11 2.621, C13 2.634, H31 2.043
C13: C8 2.632, C12 2.634, H32 2.040
C14: C6 2.876, O15 2.267, O16 2.539
O15: C14 2.267
O16: C14 2.539, H33 1.826

Double bond: C14=O15
Aromatic bonds: C8:C9, C8:C13, C9:C10, C10:C11, C11:C12, C12:C13

SMILES: C[Si](C)(C)N[C@H](Oc1ccccc1)C(=O)O


28
C8H13F3O3Si
C -3.911 -1.160 1.213
Si -1.670 1.563 1.117
C -2.377 3.669 -1.608
C -1.801 3.361 4.151
C 1.658 0.297 0.784
C 2.725 -0.997 3.131
O 4.784 -2.568 2.264
C 4.547 -3.019 -0.236
O 6.037 -4.191 -1.449
C 2.100 -1.776 -1.152
O 2.393 -0.792 -3.635
C 1.197 -2.068 -5.473
F 1.726 -0.972 -7.643
F 1.857 -4.488 -5.587
F -1.325 -2.023 -5.156
H -3.918 -2.200 -0.567
H -5.832 -0.483 1.537
H -3.461 -2.483 2.731
H -1.021 5.216 -1.720
H -2.309 2.637 -3.389
H -4.258 4.494 -1.424
H -3.677 4.169 4.436
H -0.445 4.914 4.162
H -1.393 2.152 5.771
H 2.927 1.852 0.278
H 3.493 0.313 4.510
H 1.344 -2.220 4.056
H 0.606 -3.200 -1.110

Bonds of each atom but hydrogen, with their lengths:
C1: Si2 3.528, H16 2.062, H17 2.062, H18 2.063
Si2: C1 3.528, C3 3.516, C4 3.529, C5 3.576
C3: Si2 3.516, H19 2.060, H20 2.060, H21 2.062
C4: Si2 3.529, H22 2.062, H23 2.062, H24 2.062
C5: Si2 3.576, C6 2.885, C10 2.871, H25 2.070
C6: C5 2.885, O7 2.731, H26 2.051, H27 2.064
O7: C6 2.731, C8 2.551
C8: O7 2.551, O9 2.251, C10 2.893
O9: C8 2.251
C10: C5 2.871, C8 2.893, O11 2.687, H28 2.064
O11: C10 2.687, C12 2.537
C12: O11 2.537, F13 2.488, F14 2.511, F15 2.542
F13: C12 2.488
F14: C12 2.511
F15: C12 2.542

Double bond: C8=O9

SMILES: C[Si](C)(C)[C@H]1COC(=O)[C@@H]1OC(F)(F)F